Bond dissociation enthalpies of CCNC(=O)C(N)Br, calculated (isolated molecules, 298.15 K, ±0.5 kcal/mol)

{"bond": "N-H", "radicals_formed": "CC[N]C(=O)C(N)Br + [H] (hydrogen atom)", "bond_dissociation_enthalpy_kcal_per_mol": 107.4}
{"bond": "N-H", "radicals_formed": "CCNC(=O)C([NH])Br + [H] (hydrogen atom)", "bond_dissociation_enthalpy_kcal_per_mol": 103.9}
{"bond": "C-H", "radicals_formed": "[CH2]CNC(=O)C(N)Br + [H] (hydrogen atom)", "bond_dissociation_enthalpy_kcal_per_mol": 102.5}
{"bond": "C-N", "radicals_formed": "CC[NH] + NC(Br)[C]=O", "bond_dissociation_enthalpy_kcal_per_mol": 100.6}
{"bond": "C-N", "radicals_formed": "[CH2]C (ethyl radical) + [NH]C(=O)C(N)Br", "bond_dissociation_enthalpy_kcal_per_mol": 97.4}
{"bond": "C-H", "radicals_formed": "C[CH]NC(=O)C(N)Br + [H] (hydrogen atom)", "bond_dissociation_enthalpy_kcal_per_mol": 93.4}
{"bond": "C-H", "radicals_formed": "CCNC(=O)[C](N)Br + [H] (hydrogen atom)", "bond_dissociation_enthalpy_kcal_per_mol": 86.9}
{"bond": "C-N", "radicals_formed": "CCNC(=O)[CH]Br + [NH2] (amino radical)", "bond_dissociation_enthalpy_kcal_per_mol": 85.7}
{"bond": "C-C", "radicals_formed": "CCN[C]=O + N[CH]Br", "bond_dissociation_enthalpy_kcal_per_mol": 85.2}
{"bond": "C-C", "radicals_formed": "[CH3] (methyl radical) + [CH2]NC(=O)C(N)Br", "bond_dissociation_enthalpy_kcal_per_mol": 84.4}
{"bond": "C-Br", "radicals_formed": "CCNC(=O)[CH]N + [Br] (bromine atom)", "bond_dissociation_enthalpy_kcal_per_mol": 61.1}